Calculated geometry (gas phase, Å, at the energy minimum)

18
C6H8BFO2
C 1.1490 0.3133 1.3753
C 1.7768 -0.6087 0.3897
C 0.0583 1.0150 1.0543
C 0.3933 0.4600 -1.3353
O -1.6133 -1.4052 0.1084
H 1.5665 0.3540 2.3713
H 0.1567 0.6657 -2.3713
H -0.4295 1.6318 1.7982
B -1.7833 -0.1047 -0.2244
H -3.6843 -0.3479 -0.4409
H -0.9878 1.9073 -0.5828
C 1.4861 -0.2422 -1.0235
H -0.7030 -1.6640 0.2989
O -3.0314 0.3529 -0.5121
H 2.1527 -0.6084 -1.7911
C -0.5671 0.9426 -0.2993
F 1.2200 -1.9183 0.6146
H 2.8402 -0.7433 0.5699
SMILES: OB(O)[C@H]1C=C[C@@H](F)C=C1

23
C5H15N3
N 1.0019 1.6835 -0.0918
H 1.5911 1.0768 -0.6493
H -0.9997 0.1788 -0.9176
H -1.1077 -0.8782 0.5034
N -1.8104 2.4353 0.3635
H -2.4318 1.7908 -0.1053
C 0.1371 0.8610 0.7483
H 1.7738 -1.3057 1.0243
H 0.5825 -2.5981 0.7787
C -0.9794 1.7325 1.3302
H -0.5146 2.4778 1.9799
N 0.6187 -1.0836 -0.7132
H 0.6702 0.4229 1.6028
C -0.4216 -0.2647 -0.1055
H -1.6201 1.1210 1.9683
H -0.7066 -2.6116 -1.3759
H 1.6008 2.2714 0.4720
C 0.0543 -1.9150 -1.7612
H -1.2075 2.8290 -0.3496
H 2.0471 -2.5195 -0.2225
H -0.4074 -1.2860 -2.5198
H 0.8439 -2.4996 -2.2303
C 1.2851 -1.9188 0.2708
SMILES: CN(C)C[C@@H](N)CN

32
C11H16N2O3
C 0.4711 -0.3741 1.9380
C -0.0477 -1.4390 -0.2919
H 0.9701 0.7018 3.7344
N -1.4836 1.2596 -0.0476
N 2.0521 -0.4954 -2.9546
H -0.6420 -2.6277 -3.5064
H -1.5227 -3.0126 -1.9523
C 0.0215 1.1248 -0.0902
C 0.4388 2.1252 2.1976
H 0.1578 3.2209 0.3346
H 1.6720 2.3347 0.4475
H 0.9948 -1.2890 2.2082
C -1.4396 -0.8545 -2.4353
H 0.2435 1.2554 -1.1471
H 0.4751 -3.3141 -0.3671
O 0.8080 -2.5177 0.0529
H -2.2528 -0.6283 -1.7619
C 0.5402 -0.2190 0.4161
C 1.0797 -0.8691 -2.4499
C -0.1369 -1.2930 -1.7984
H 1.6001 -0.2035 0.1335
O -2.1377 0.4948 0.6489
H 0.8826 2.9786 2.7104
H -1.0621 -1.6223 0.0752
H 2.1563 0.8639 2.4514
H -0.6246 2.1200 2.4528
C 1.0824 0.8231 2.6570
H -1.3697 -0.2277 -3.3103
C 0.6088 2.2971 0.6940
C -1.0041 -2.2787 -2.5527
H -0.5702 -0.4885 2.2401
O -1.9612 2.1541 -0.7268
SMILES: N#CC1([C@@H](O)[C@@H]2CCCC[C@@H]2[N+](=O)[O-])CC1

32
C11H16N2O3
O -2.2081 -1.5120 -0.2388
C -1.7128 1.5361 -0.8828
H -2.5143 1.9636 -0.2814
O -2.6585 -0.1799 1.4029
N -2.0182 -0.4893 0.4169
H 1.1226 2.7667 -2.4242
C 1.1170 0.9287 -1.3036
H -0.3479 3.1429 -0.4743
C 1.3952 -2.3868 2.2104
C 0.9108 -1.3151 -0.1251
H 0.0231 1.5473 -3.0478
N 1.9790 1.0997 2.2114
H -0.6081 0.9431 0.8653
H -2.1635 1.0419 -1.7472
C 0.1519 -0.1742 -0.8414
H -0.2758 -1.3087 3.2052
C 1.0106 -1.1711 1.3974
H 1.9083 0.4620 -1.8913
C -0.7405 2.6130 -1.3460
O 0.4003 -2.5886 -0.4541
H 1.9332 -1.3078 -0.5093
H -0.2845 -0.6240 -1.7373
C 0.4102 1.9965 -2.1287
H -1.2727 3.3447 -1.9534
H -0.7775 -2.4093 1.8351
H 1.5931 1.3922 -0.4368
C -0.9735 0.4874 -0.0536
C 0.0081 -1.8455 2.3136
H 2.0714 -2.2302 3.0358
H 1.5265 -3.2919 1.6388
C 1.5531 0.0809 1.8609
H -0.5583 -2.5120 -0.5165
SMILES: N#CC1([C@@H](O)[C@@H]2CCCC[C@H]2[N+](=O)[O-])CC1

32
C11H16N2O3
C -1.7283 -1.5942 -1.7663
C 1.6806 1.7474 0.1240
H -0.6964 0.7161 -1.0865
H -3.8916 -1.1152 -1.6478
H -0.8672 -1.2809 -2.3369
C -0.0244 0.0024 0.8537
H -1.9076 -2.6574 -1.7411
H 3.2890 0.3694 0.4893
O 1.3137 0.0706 3.1851
H 1.0555 2.0738 -0.7104
H 2.2323 2.6166 0.4717
C 2.6224 0.6397 -0.3345
N 1.5535 1.0485 2.4968
C -1.1277 0.3604 -0.1431
C 0.7456 1.2688 1.2256
C -2.9075 -0.6787 -1.7094
C 0.9209 -1.0849 0.3320
H 0.3446 -1.9500 0.0037
O 2.3822 1.9021 2.7708
H 3.2560 1.0075 -1.1417
C -2.0059 -0.8217 -0.4981
O -1.8943 1.3943 0.4552
C -2.5394 -1.5725 0.6137
H 1.2655 -0.3449 -1.6776
H 1.5297 -1.4237 1.1712
H 2.5285 -1.3906 -1.0663
H -0.5273 -0.3614 1.7501
H -2.8443 0.2579 -2.2453
C 1.8427 -0.5922 -0.7814
H 0.0534 2.0577 1.5122
H -2.6904 1.5231 -0.0658
N -2.9639 -2.1881 1.4970
SMILES: N#CC1([C@@H](O)[C@H]2CCCC[C@@H]2[N+](=O)[O-])CC1